**Enthalpies of isomers, computed (gas phase, 298.15 K, ±1.1 kJ/mol)**

C18H22ClNO

| isomer | relative enthalpy (kJ/mol) |
| --- | --- |
| CN(c1ccc2ccccc2c1)[C@@H]1C[C@@H](CCO)C[C@H]1Cl | 0 |
| CN(c1ccc2ccccc2c1)[C@@H]1C[C@H](CCO)C[C@H]1Cl | 3 |
| CN(c1ccc2ccccc2c1)[C@@H]1C[C@H](CCO)C[C@@H]1Cl | 6 |
| CN(c1ccc2ccccc2c1)[C@@H]1C[C@@H](CCO)C[C@@H]1Cl | 8 |

C6H11BrO

| isomer | relative enthalpy (kJ/mol) |
| --- | --- |
| CC(C)CO/C=C\Br | 1 |
| CC(C)CO/C=C/Br | 0 |

C8H14N2O3

| isomer | relative enthalpy (kJ/mol) |
| --- | --- |
| NC(=O)[C@@]1(/C=N\O)CCCCCO1 | 12 |
| NC(=O)[C@@]1(/C=N/O)CCCCCO1 | 0 |

C16H27FN2O3

| isomer | relative enthalpy (kJ/mol) |
| --- | --- |
| N[C@@H](O[C@@H]1CCO[C@@]2(F)CCOC[C@H]12)[C@]12CCC[C@H]1CNC2 | 19 |
| N[C@@H](O[C@@H]1CCO[C@]2(F)CCOC[C@@H]12)[C@@]12CCC[C@@H]1CNC2 | 0 |
| N[C@@H](O[C@@H]1CCO[C@@]2(F)CCOC[C@@H]12)[C@]12CCC[C@H]1CNC2 | 4 |
| N[C@@H](O[C@@H]1CCO[C@]2(F)CCOC[C@H]12)[C@]12CCC[C@H]1CNC2 | 3 |